Distorted molecules: computed positions (Å), displacements from the relaxed shape (Å), forces (eV/Å, ±0.009) and work on the way back, half of force times distance (eV); atoms in the order of the SMILES, hydrogens last

**O=C(/C=C\CF)CCCO**

21
positions, displacements, forces, work
O 0.472 -0.158 1.021 0.011 -0.036 0.006 -0.817 0.712 -1.356 0.021
C -0.357 0.261 0.189 0.020 0.006 -0.022 -0.260 -0.964 2.230 0.030
C -1.794 -0.105 0.351 0.007 -0.006 -0.022 0.558 -0.304 0.809 0.006
C -2.243 -0.868 1.376 0.002 0.000 -0.001 -0.596 0.935 -1.040 0.000
C -1.452 -1.405 2.474 -0.033 0.066 0.011 1.511 -3.467 -0.880 0.144
F -2.276 -2.184 3.282 -0.017 0.014 -0.016 -0.177 0.250 0.175 -0.002
C -0.050 1.136 -0.961 -0.016 0.019 0.021 1.924 0.582 0.148 0.008
C 1.493 1.403 -1.112 0.041 0.001 0.026 -3.064 0.752 -2.166 0.091
C 2.172 0.289 -1.798 -0.022 0.007 0.051 1.660 -0.149 -2.929 0.093
O 1.938 -0.995 -1.324 0.013 0.002 -0.020 -0.359 -0.419 1.194 0.015
H -2.478 0.296 -0.364 0.022 0.018 -0.003 -0.374 -0.010 -0.366 0.004
H -3.305 -1.124 1.426 -0.004 -0.025 -0.011 0.343 0.157 -0.046 0.002
H -0.642 -2.140 2.081 0.021 0.006 0.012 -1.250 1.221 0.412 0.007
H -0.910 -0.738 3.072 0.008 -0.027 0.012 0.419 1.284 0.789 0.011
H -0.441 0.621 -1.810 -0.001 -0.008 0.061 -0.245 -0.258 -0.923 0.027
H -0.593 2.077 -0.878 0.011 0.034 -0.015 -0.130 -0.058 0.170 0.003
H 1.595 2.338 -1.709 0.002 0.017 0.000 0.171 -0.677 0.338 0.006
H 1.878 1.573 -0.179 -0.009 0.005 -0.028 1.057 0.440 2.419 0.038
H 1.869 0.227 -2.898 -0.010 -0.005 -0.006 0.292 0.351 1.323 0.006
H 3.274 0.504 -1.814 0.005 0.014 0.023 -0.667 -0.146 0.025 0.002
H 1.885 -0.929 -0.357 -0.021 -0.020 -0.011 0.004 -0.232 -0.325 -0.004

Sum of the work: 0.509 eV. Energy above the relaxed shape: 0.515 eV

**CC(=O)[C@H]1C(=O)OC[C@@H]1CCl**

20
positions, displacements, forces, work
C -2.152 -0.778 -1.615 0.039 -0.062 0.021 0.767 2.551 1.528 0.048
C -1.557 -0.265 -0.263 0.004 -0.031 0.102 -3.357 0.364 -0.364 0.031
O -2.334 0.038 0.658 -0.147 0.067 0.007 2.033 -0.506 -1.079 0.170
C -0.125 -0.027 -0.315 -0.075 0.012 0.064 3.678 2.243 1.279 0.084
C 0.487 1.091 -1.224 0.074 0.000 0.072 -8.778 -2.779 -4.384 0.483
O -0.029 1.442 -2.285 -0.007 0.039 0.080 1.307 -0.454 0.945 -0.024
O 1.379 1.661 -0.649 -0.065 -0.076 0.065 5.599 5.205 0.447 0.365
C 1.725 1.157 0.560 -0.066 0.035 0.021 7.405 5.195 1.068 0.142
C 0.730 0.501 1.046 0.178 0.158 0.086 -12.680 -9.532 2.221 1.786
C 0.771 -0.838 1.930 -0.031 -0.039 0.010 3.791 2.504 0.797 0.104
Cl 1.828 -2.124 1.142 -0.022 -0.054 -0.077 -0.573 0.751 0.389 0.029
H -1.762 -1.696 -1.939 0.044 0.013 -0.069 0.427 -1.361 -0.260 -0.010
H -3.212 -0.758 -1.433 0.058 -0.001 0.087 -0.366 -0.199 -0.464 0.031
H -1.792 0.008 -2.321 0.116 0.064 0.133 -0.586 -0.538 0.181 0.039
H 0.343 -0.872 -0.709 -0.070 0.079 0.062 0.759 -1.875 -0.467 0.115
H 2.052 1.989 1.293 -0.009 0.072 0.065 0.025 -1.028 -1.590 0.089
H 2.434 0.424 0.453 -0.212 -0.042 0.075 3.074 -1.064 -0.596 0.326
H -0.130 1.031 1.329 0.021 0.017 -0.131 -0.806 1.298 1.710 0.109
H 1.325 -0.525 2.875 0.023 -0.071 0.053 -0.565 -0.839 -0.974 0.003
H -0.119 -1.320 2.239 0.014 -0.041 0.047 -1.153 0.061 -0.382 0.018

Sum of the work: 3.937 eV. Energy above the relaxed shape: 3.717 eV